Computed conformers (gas phase, atoms numbered as in the SMILES, hydrogens last, from a machine-learned potential, ±0.1 kcal/mol)

C(=N\c1ccno1)/[C@@H]1CCCCN1:

conformer	shape	ΔE (kcal/mol)
1	C1-N2-C3-C4 178°; N2-C1-C8-C9 -112°; C1 on C8 equatorial	0.00
2	C1-N2-C3-C4 -179°; N2-C1-C8-C9 106°; C1 on C8 equatorial	0.82
3	C1-N2-C3-C4 -179°; N2-C1-C8-C9 -6°; C1 on C8 equatorial	0.89
4	C1-N2-C3-C4 -176°; N2-C1-C8-C9 -21°; C1 on C8 equatorial	1.24
5	C1-N2-C3-C4 176°; N2-C1-C8-C9 -89°; C1 on C8 equatorial	1.86

C(=N/c1ccoc1)/C1CCCCC1:

conformer	shape	ΔE (kcal/mol)
1	C1-N2-C3-C4 43°; N2-C1-C8-C9 -108°; C1 on C8 equatorial	0.00
2	C1-N2-C3-C4 93°; N2-C1-C8-C9 -118°; C1 on C8 equatorial	0.41
3	C1-N2-C3-C4 91°; N2-C1-C8-C9 -92°; C1 on C8 axial	2.54
4	C1-N2-C3-C4 96°; N2-C1-C8-C9 -101°; C1 on C8 axial	2.60
5	C1-N2-C3-C4 78°; N2-C1-C8-C9 35°; C1 on C8 equatorial	3.84

C(=N/c1cn[nH]c1)/[C@@H]1CCC[C@@H]2CCC[C@@H]21:

conformer	shape	ΔE (kcal/mol)
1	C1-N2-C3-C4 -36°; N2-C1-C8-C9 -133°; C1 on C8 equatorial; C13 on C12 equatorial; C15 on C16 axial	0.00
2	C1-N2-C3-C4 -24°; N2-C1-C8-C9 -141°; C1 on C8 equatorial; C13 on C12 equatorial; C15 on C16 axial	0.10
3	C1-N2-C3-C4 91°; N2-C1-C8-C9 -139°; C1 on C8 equatorial; C13 on C12 equatorial; C15 on C16 axial	1.14

C(=N/c1cn[nH]c1)/[C@@H]1CCC[C@@H]2CCC[C@H]21:

conformer	shape	ΔE (kcal/mol)
1	C1-N2-C3-C4 40°; N2-C1-C8-C9 -108°; C1 on C8 equatorial; C13 on C12 equatorial; C15 on C16 equatorial	0.00
2	C1-N2-C3-C4 -110°; N2-C1-C8-C9 -124°; C1 on C8 equatorial; C13 on C12 equatorial; C15 on C16 equatorial	0.95
3	C1-N2-C3-C4 128°; N2-C1-C8-C9 -115°; C1 on C8 equatorial; C13 on C12 equatorial; C15 on C16 equatorial	1.07
4	C1-N2-C3-C4 111°; N2-C1-C8-C9 87°; C1 on C8 equatorial; C13 on C12 equatorial; C15 on C16 equatorial	3.79

C(=N/c1cn[nH]c1)/[C@@H]1CCC[C@H]2CCC[C@H]21:

conformer	shape	ΔE (kcal/mol)
1	C1-N2-C3-C4 158°; N2-C1-C8-C9 -147°; C1 on C8 axial; C13 on C12 equatorial; C15 on C16 axial	0.00
2	C1-N2-C3-C4 40°; N2-C1-C8-C9 -108°	0.85
3	C1-N2-C3-C4 43°; N2-C1-C8-C9 -110°	0.89
4	C1-N2-C3-C4 -106°; N2-C1-C8-C9 -155°; C1 on C8 axial; C13 on C12 equatorial; C15 on C16 axial	1.11
5	C1-N2-C3-C4 -85°; N2-C1-C8-C9 -106°; C1 on C8 axial; C13 on C12 equatorial; C15 on C16 axial	1.23

C(=N\c1cn[nH]c1)/[C@@H]1CCC[C@@H]2CCC[C@@H]21:

conformer	shape	ΔE (kcal/mol)
1	C1-N2-C3-C4 23°; N2-C1-C8-C9 4°; C1 on C8 equatorial; C13 on C12 equatorial; C15 on C16 axial	0.00
2	C1-N2-C3-C4 146°; N2-C1-C8-C9 4°; C1 on C8 equatorial; C13 on C12 equatorial; C15 on C16 axial	0.61
3	C1-N2-C3-C4 -22°; N2-C1-C8-C9 137°; C1 on C8 equatorial; C13 on C12 equatorial; C15 on C16 axial	0.70
4	C1-N2-C3-C4 150°; N2-C1-C8-C9 -124°; C1 on C8 equatorial; C13 on C12 equatorial; C15 on C16 axial	1.08